## Calculated tautomers (isolated molecules, 298.15 K, ±1.7 to 4 kJ/mol)

tautomer A	tautomer B	ΔH (A to B) (kJ/mol)	ΔG (A to B) (kJ/mol)	B at equilibrium (%)
COCCC(C(=O)O)C(F)(F)F	COCCC(=C(O)O)C(F)(F)F	73.3	76.9	<1
CC(=CCC(=O)O)CO	CC(=CC=C(O)O)CO	89.7	82.4	<1
CCc1cnccc1O	CCC1C=NC=CC1=O	85.3	83.6	<1
CCc1cnccc1O	CCc1c[nH]ccc1=O	7.6	7.5	5
O=C1CCC(c2ccc(C(F)(F)F)cc2)N1	OC1=CCC(c2ccc(C(F)(F)F)cc2)N1	109.4	109.2	<1
O=C1CCC(c2ccc(C(F)(F)F)cc2)N1	OC1=NC(c2ccc(C(F)(F)F)cc2)CC1	46.2	46.8	<1
O=NCCCc1ccccc1	ON=CCCc1ccccc1	-62.9	-62.2	>99
NC(Cc1ccccc1)C(=O)NCC=O	NC(Cc1ccccc1)C(=O)NC=CO	35.9	37.6	<1
NC(Cc1ccccc1)C(=O)NCC=O	NC(Cc1ccccc1)C(O)=NC=CO	74.2	75.7	<1
NC(Cc1ccccc1)C(=O)NCC=O	NC(Cc1ccccc1)=C(O)NC=CO	121.4	123.2	<1
NC(Cc1ccccc1)C(=O)NCC=O	NC(=Cc1ccccc1)C(O)NC=CO	124.2	123.7	<1
CC(=O)Nc1ncccc1NS(=O)(=O)c1n[nH]cc1[N+](=O)[O-]	CC(=O)Nc1ncccc1NS(=O)(=O)c1[nH]ncc1[N+](=O)[O-]	-19.4	-17.1	>99
CC(=O)Nc1ncccc1NS(=O)(=O)c1n[nH]cc1[N+](=O)[O-]	CC(=O)N=c1[nH]cccc1NS(=O)(=O)C1=NN=CC1[N+](=O)[O-]	117.6	117.2	<1
CC(=O)Nc1ncccc1NS(=O)(=O)c1n[nH]cc1[N+](=O)[O-]	CC(=O)N=c1[nH]cccc1NS(=O)(=O)C1=NN=CC1=[N+]([O-])O	120.2	123.4	<1
CC(=O)Nc1ncccc1NS(=O)(=O)c1n[nH]cc1[N+](=O)[O-]	CC(O)=Nc1ncccc1NS(=O)(=O)c1n[nH]cc1[N+](=O)[O-]	-2.2	3.1	22
CCC(O)(S)C(c1ncnc(C(N)=O)c1F)S(N)(=O)=O	CCC(O)(S)C(c1ncnc(C(=N)O)c1F)S(N)(=O)=O	47.7	48.7	<1